# Electron affinities of radicals, calculated (isolated molecules, 298.15 K, ±0.6 kcal/mol)

radical: anion, electron affinity (kcal/mol)
C=Cc1cccc(C=C[CH]C(C)=O)c1: C=Cc1cccc(C=C[CH-]C(C)=O)c1, 47.5
[CH2]C(=O)CC=Cc1cccc(C=C)c1: C=Cc1cccc(C=CCC([CH2-])=O)c1, 52.2
C=Cc1cccc(C=CCC[NH])c1: C=Cc1cccc(C=CCC[NH-])c1, 25.9